Geometry (calculated, isolated molecules, Å, at the energy minimum)

COC(=O)c1cc(C(N)=O)ccn1, C8H8N2O3:

Rotational constants (GHz): 1.894, 0.433, 0.355

21
C8H8N2O3
C 3.0614 2.7221 -0.8864
O 2.1324 2.0413 -0.0350
C 1.3578 1.1664 -0.6659
O 1.4068 0.9443 -1.8529
C 0.3970 0.4636 0.2459
C -0.4838 -0.4446 -0.3348
C -1.3903 -1.1051 0.4848
C -2.3986 -2.0988 -0.0151
N -2.1790 -2.5990 -1.2587
O -3.3591 -2.4135 0.6598
C -1.3750 -0.8182 1.8448
C -0.4481 0.0987 2.3245
N 0.4303 0.7381 1.5495
H 3.6212 3.3799 -0.2327
H 3.7198 2.0073 -1.3728
H 2.5299 3.2909 -1.6446
H -0.4450 -0.5792 -1.4057
H -1.2943 -2.4949 -1.7161
H -2.7951 -3.3283 -1.5687
H -2.0805 -1.3059 2.5009
H -0.4078 0.3349 3.3793

COC(=O)c1cc(C2CC2)ccn1, C10H11NO2:

Rotational constants (GHz): 1.597, 0.470, 0.375

24
C10H11NO2
C 2.3319 -3.5931 1.6424
O 1.7324 -2.8635 0.5673
C 1.1435 -1.7312 0.9424
O 1.1074 -1.3340 2.0836
C 0.5205 -0.9837 -0.1983
C -0.1103 0.2170 0.0984
C -0.7072 0.9444 -0.9305
C -1.3975 2.2303 -0.6995
C -0.8730 3.1927 0.3400
C -2.1530 2.4643 0.5868
C -0.6249 0.4016 -2.2099
C 0.0320 -0.8085 -2.4030
N 0.6035 -1.5080 -1.4243
H 1.5793 -3.8727 2.3749
H 2.7691 -4.4726 1.1849
H 3.0945 -2.9909 2.1293
H -0.1192 0.5519 1.1259
H -1.8218 2.6748 -1.5884
H -0.9186 4.2448 0.1058
H 0.0021 2.8812 0.8908
H -3.0773 3.0168 0.5227
H -2.1480 1.6595 1.3068
H -1.0673 0.9150 -3.0529
H 0.1018 -1.2362 -3.3949

COC(=O)c1cc(F)ccn1, C7H6FNO2:

Rotational constants (GHz): 2.742, 0.655, 0.530

17
C7H6FNO2
C 2.8963 -1.7097 -0.6476
O 1.9049 -0.8983 -0.0069
C 0.7844 -0.7597 -0.7061
O 0.5870 -1.2620 -1.7863
C -0.2361 0.0978 -0.0165
C -1.4403 0.3038 -0.6830
C -2.3740 1.0938 -0.0449
F -3.5486 1.3287 -0.6318
C -2.1109 1.6456 1.1937
C -0.8716 1.3659 1.7590
N 0.0596 0.6092 1.1791
H 3.7393 -1.7237 0.0325
H 2.5133 -2.7135 -0.8103
H 3.1767 -1.2756 -1.6034
H -1.6215 -0.1384 -1.6498
H -2.8408 2.2633 1.6937
H -0.6179 1.7728 2.7285